Bond dissociation enthalpies of CC(=O)SCC(F)(F)F, calculated (gas phase, 298.15 K, ±0.5 kcal/mol):

bond: radicals formed, bond dissociation enthalpy (kcal/mol)
C-C: [CH3] (methyl radical) + O=[C]SCC(F)(F)F, 84.5
C-S: C[C]=O (acetyl radical) + FC(F)(F)C[S], 75.6
C-S: CC(=O)[S] + [CH2]C(F)(F)F, 77.6
C-C: [CH2]SC(C)=O + F[C](F)F, 92.4
C-F: CC(=O)SC[C](F)F + [F] (fluorine atom), 126.0
C-H: [CH2]C(=O)SCC(F)(F)F + [H] (hydrogen atom), 97.4
C-H: CC(=O)S[CH]C(F)(F)F + [H] (hydrogen atom), 96.9